**Geometry and vibrations (calculated, gas phase, Å, at the energy minimum)**

**O/N=C\c1nnc(O)o1, C3H3N3O3**

Frequencies (harmonic, cm-1): 75, 185, 196, 321, 326, 426, 490, 537, 587, 684, 722, 757, 760, 853, 882, 990, 1003, 1034, 1109, 1215, 1259, 1367, 1499, 1568, 1590, 1627, 1669, 3224, 3443, 3809
Zero-point energy: 2.120 eV
Entropy at 298.15 K (vibrations below 60 cm^-1 counted as 60): 353.8 J/(mol K)
Rotational constants (GHz): 5.862, 1.013, 0.863

12
C3H3N3O3
N 1.4930 0.6812 0.7253
C 0.8002 0.0634 1.6186
N 0.7467 0.5436 -0.4483
H -2.2070 -1.1104 -0.5892
C -1.3919 -0.5449 -1.0133
O 1.0540 -0.1085 2.8998
O -0.3428 -0.4813 1.1753
O -0.4708 0.4158 -2.8516
C -0.3116 -0.1370 -0.1457
H 0.2104 0.6478 -2.1856
N -1.4744 -0.2933 -2.2746
H 1.8942 0.3236 3.0893

**N#Cc1ccc(NC(=S)NS)cc1, C8H7N3S2**

Frequencies (harmonic, cm-1): 13, 40, 81, 94, 131, 154, 203, 263, 292, 331, 386, 404, 410, 471, 540, 546, 552, 578, 602, 650, 681, 722, 744, 796, 835, 858, 860, 939, 967, 990, 1014, 1036, 1138, 1197, 1200, 1227, 1275, 1305, 1335, 1357, 1439, 1481, 1548, 1583, 1639, 1661, 2279, 2615, 3178, 3208, 3213, 3250, 3515, 3610
Zero-point energy: 3.808 eV
Entropy at 298.15 K (vibrations below 60 cm^-1 counted as 60): 467.9 J/(mol K)
Rotational constants (GHz): 1.464, 0.276, 0.234

20
C8H7N3S2
C 0.1572 -2.2474 3.5942
C 1.0312 -1.7591 1.3566
C 0.1135 -1.4947 2.3757
H 1.7616 2.5729 -3.3668
S 1.0346 1.5477 -3.8485
N 0.1965 -2.8567 4.5787
H -1.5457 -0.2865 2.9925
H 0.9084 0.4863 -1.7558
C 0.0133 -0.0345 0.0036
C 0.9770 -1.0329 0.1824
N -0.4283 1.8733 -3.0850
H 1.6822 -1.2440 -0.6110
H -1.6353 1.0114 0.8975
S -2.3913 1.7828 -1.3769
C -0.8415 -0.4948 2.2005
C -0.8572 1.3997 -1.8597
C -0.8955 0.2405 1.0249
H -1.1261 2.4085 -3.5756
H 1.7738 -2.5321 1.4870
N 0.0716 0.6596 -1.2142

**CO/C(Cc1ccccc1)=N\CC1CC1, C13H17NO**

Frequencies (harmonic, cm-1): 18, 29, 53, 68, 101, 111, 121, 196, 204, 222, 258, 306, 344, 349, 411, 428, 473, 535, 550, 614, 637, 707, 725, 748, 788, 810, 813, 833, 836, 863, 879, 917, 952, 991, 1005, 1008, 1018, 1045, 1047, 1051, 1052, 1083, 1102, 1126, 1139, 1147, 1172, 1176, 1180, 1201, 1206, 1218, 1224, 1237, 1270, 1298, 1310, 1348, 1376, 1394, 1414, 1458, 1476, 1481, 1486, 1490, 1513, 1513, 1517, 1532, 1632, 1653, 1735, 3005, 3039, 3042, 3062, 3114, 3119, 3145, 3147, 3159, 3161, 3167, 3176, 3186, 3196, 3207, 3233, 3245
Zero-point energy: 7.478 eV
Entropy at 298.15 K (vibrations below 60 cm^-1 counted as 60): 509.4 J/(mol K)
Rotational constants (GHz): 1.114, 0.309, 0.271

32
C13H17NO
O -0.5989 -0.6030 1.7923
C -2.4175 3.4587 -0.8761
H 3.6138 -1.5049 0.0486
H 2.7509 -3.5447 -2.1137
C -1.3772 3.0311 -0.0583
H 0.3836 1.9407 1.5310
H -2.0868 -0.2996 3.1055
C -2.2852 1.3983 -2.1076
N 1.1567 -0.9130 0.3704
C 2.1171 -3.1217 -0.0263
H -1.9688 0.9682 1.8693
H -0.7820 0.0083 -1.4515
C -2.8759 2.6408 -1.9027
H -1.0240 3.6689 0.7425
C 2.5289 -2.7493 -1.4186
H 1.3168 1.5146 0.1025
C 1.0555 -2.3282 0.6940
C 0.3435 -0.1236 0.9358
H 2.0931 -4.1803 0.1957
C 0.3732 1.3448 0.6176
H -2.8700 4.4261 -0.7091
H 1.1534 -2.4720 1.7741
C -1.2427 0.9745 -1.2906
H -0.7943 0.9073 3.2103
H 4.3348 -3.1717 -0.1798
H 0.0634 -2.7011 0.4209
H -2.6363 0.7573 -2.9039
H -3.6879 2.9677 -2.5364
C 3.4726 -2.5279 -0.2654
H 2.0722 -1.8672 -1.8416
C -1.4022 0.3129 2.5283
C -0.7795 1.7878 -0.2571

**Brc1nnsn1, CBrN3S**

Frequencies (harmonic, cm-1): 202, 263, 345, 547, 628, 705, 809, 860, 972, 1152, 1261, 1415
Zero-point energy: 0.568 eV
Entropy at 298.15 K (vibrations below 60 cm^-1 counted as 60): 318.7 J/(mol K)
Rotational constants (GHz): 8.029, 1.020, 0.905

6
CBrN3S
Br -1.3273 2.0248 -0.5091
C -0.3336 0.5210 -0.0715
S 0.8677 -1.1284 1.0621
N 0.0307 0.2542 1.1601
N 0.7237 -1.3264 -0.5756
N 0.0388 -0.3451 -1.0660

**COCCC(=O)C(=O)Cc1ccc(C)cc1, C13H16O3**

Frequencies (harmonic, cm-1): 16, 24, 32, 42, 58, 73, 93, 105, 140, 177, 218, 241, 279, 290, 330, 353, 391, 396, 414, 455, 500, 518, 547, 585, 650, 669, 714, 733, 783, 831, 845, 854, 881, 925, 966, 973, 986, 1009, 1023, 1042, 1049, 1064, 1107, 1133, 1168, 1178, 1193, 1204, 1207, 1222, 1244, 1252, 1270, 1298, 1318, 1331, 1351, 1360, 1416, 1418, 1445, 1455, 1472, 1480, 1494, 1498, 1501, 1508, 1536, 1554, 1624, 1663, 1757, 1767, 2993, 3000, 3034, 3038, 3055, 3069, 3078, 3101, 3128, 3138, 3140, 3143, 3166, 3171, 3182, 3191
Zero-point energy: 7.211 eV
Entropy at 298.15 K (vibrations below 60 cm^-1 counted as 60): 551.5 J/(mol K)
Rotational constants (GHz): 0.809, 0.406, 0.344

32
C13H16O3
C -1.9619 1.0969 -0.6946
H 0.9195 -0.0002 2.6317
H 2.0469 -0.7571 -1.4216
C 1.7911 1.3056 -0.8837
C -0.5292 -2.6882 -0.5960
H -3.0128 1.3512 -0.8641
H 1.7052 4.2756 0.7024
H 2.0682 -2.5649 0.1908
C 1.8042 -0.0612 -0.6296
O -0.6743 -2.7222 1.7759
H -2.5165 -3.2830 -0.1294
C -2.0187 -2.5438 -0.7583
O -1.6962 -0.2334 -1.0780
H 2.0832 3.9563 -0.9918
H -2.3046 -1.0081 0.7345
H 0.9093 2.4209 2.1787
H -2.2570 -2.7277 -1.8033
C 1.4171 3.6946 -0.1718
H 1.8166 -2.2449 1.9290
C 0.0354 -2.4964 0.8210
C -2.4645 -1.1554 -0.3387
C 1.1662 0.3638 1.6421
H -1.3310 1.7387 -1.3027
C 1.4979 -0.5460 0.6388
H -1.7207 1.2553 0.3607
O 0.2267 -2.9902 -1.4905
H 2.0365 1.6652 -1.8749
H 0.4084 4.0017 -0.4539
H -3.5323 -1.0221 -0.5440
C 1.1563 1.7287 1.3837
C 1.4659 2.2208 0.1156
C 1.4652 -2.0304 0.9221

**N#Cc1cc2cccc(O)c2[nH]1, C9H6N2O**

Frequencies (harmonic, cm-1): 91, 123, 185, 235, 265, 286, 327, 403, 424, 476, 482, 553, 559, 585, 588, 611, 660, 740, 747, 782, 829, 873, 881, 968, 999, 1050, 1080, 1154, 1178, 1232, 1236, 1298, 1341, 1379, 1407, 1451, 1479, 1540, 1578, 1639, 1693, 2281, 3175, 3196, 3212, 3265, 3681, 3843
Zero-point energy: 3.599 eV
Entropy at 298.15 K (vibrations below 60 cm^-1 counted as 60): 396.4 J/(mol K)
Rotational constants (GHz): 2.130, 0.664, 0.506

18
C9H6N2O
C 1.8466 -0.1862 1.6217
C -0.0404 -0.2776 -0.3740
H 0.7474 1.4481 2.4664
C -3.0429 1.3039 -1.4862
C 0.8127 0.7224 1.6693
H 1.7733 -2.6597 -1.3776
N -3.9965 1.6150 -2.0667
C 1.0103 -1.1974 -0.4175
H 2.6055 -0.1765 2.3905
N -1.0871 -0.1260 -1.2395
O 1.0152 -2.0770 -1.4603
C -0.1569 0.6797 0.6499
H -1.2565 -0.6793 -2.0590
C -1.3372 1.4317 0.3677
H -1.7492 2.2507 0.9301
C 1.9503 -1.1427 0.5873
C -1.8722 0.9118 -0.7854
H 2.7777 -1.8408 0.5832